Computed tautomeric equilibria (gas phase, 298.15 K, from a machine-learned potential, ±0.4 kcal/mol)

tautomer A: tautomer B, ΔH (A to B) (kcal/mol), ΔG (A to B) (kcal/mol), B at equilibrium (%)
NC(=S)NCl: N=C(S)NCl, 13.1, 13.0, <1
NC(=S)NCl: NC(S)=NCl, 2.7, 2.5, 2
NC(=O)c1ccco1 (2-carbamoylfuran): N=C(O)c1ccco1, 11.8, 12.5, <1
CC1CC(N)C(=O)O1: CC1CC(=N)C(O)O1, 20.7, 20.5, <1
CC1CC(N)C(=O)O1: CC1C=C(N)C(O)O1, 20.0, 19.7, <1
CC1CC(N)C(=O)O1: CC1CC(N)=C(O)O1, 25.0, 24.3, <1
O=C1CC(F)CN1S: OC1=CC(F)CN1S, 19.7, 20.3, <1